## Reaction enthalpies from bond strengths, computed (gas phase, 298.15 K, bond dissociation enthalpies in kcal/mol, from a machine-learned potential, ±0.5 kcal/mol)

C=CCC(Br)CO + F -> C=CCF + OCCBr: ΔH 14.8 kcal/mol
  broken: C-C in C=CCC(Br)CO 76.2, F-H in F 136.3
  formed: C-F in C=CCF 97.3, C-H in OCCBr 100.4

N#CCCCCCF + CCl -> C + N#CC(Cl)CCCCF: ΔH 0.1 kcal/mol
  broken: H-C in N#CCCCCCF 92.6, C-Cl in CCl 83.6
  formed: H-C in C 104.7, C-Cl in N#CC(Cl)CCCCF 71.4

O=CCC=CBr + BrBr -> BrC=CCBr + O=CBr: ΔH -8.3 kcal/mol
  broken: C-C in O=CCC=CBr 67.8, Br-Br in BrBr 46.0
  formed: C-Br in BrC=CCBr 54.4, C-Br in O=CBr 67.7

ClCCCCCBr + N -> NC(CBr)CCCCl + [H][H]: ΔH 15.6 kcal/mol
  broken: C-H in ClCCCCCBr 95.7, N-H in N 107.2
  formed: C-N in NC(CBr)CCCCl 83.2, H-H in [H][H] 104.1

C#CCC=CC(=C)C=C + S -> C#CS + C=CC(=C)C=CC: ΔH 6.3 kcal/mol
  broken: C-C in C#CCC=CC(=C)C=C 105.7, S-H in S 90.9
  formed: C-S in C#CS 107.5, C-H in C=CC(=C)C=CC 82.8